# Bonds broken and formed (computed, isolated molecules, 298.15 K, bond dissociation enthalpies in kJ/mol, ±3 kJ/mol)

C#Cc1cc(Cc2ccc(N=Cc3ccncc3)cc2)ns1 + [H][H] → c1ccncc1 + C#Cc1cc(Cc2ccc(N=C)cc2)ns1: ΔH 2.3 kJ/mol
  broken: C-C in C#Cc1cc(Cc2ccc(N=Cc3ccncc3)cc2)ns1 442.0, H-H in [H][H] 435.4
  formed: C-H in c1ccncc1 468.2, C-H in C#Cc1cc(Cc2ccc(N=C)cc2)ns1 406.9

CC(=O)Nc1ncccc1S + ClCl → Cl + CC(=O)Nc1ncc(Cl)cc1S: ΔH -117.1 kJ/mol
  broken: H-C in CC(=O)Nc1ncccc1S 477.2, Cl-Cl in ClCl 242.0
  formed: H-Cl in Cl 431.1, C-Cl in CC(=O)Nc1ncc(Cl)cc1S 405.2